Calculated positions (Å), relaxed molecules. Atoms in the order of the SMILES, hydrogens last

C1: at (1.35, 3.52, 1.06)
C2: at (0.70, 2.81, 0.33)
C3: at (-0.11, 2.03, -0.55)
N4: at (0.03, 0.76, -0.55)
O5: at (-0.85, 0.22, -1.50)
C6: at (-0.85, -1.16, -1.51)
O7: at (-1.56, -1.70, -2.30)
C8: at (0.06, -1.86, -0.54)
C9: at (-0.37, -1.66, 0.89)
O10: at (-1.44, -1.25, 1.24)
O11: at (0.60, -2.03, 1.74)
H12: at (1.93, 4.13, 1.70)
H13: at (-0.82, 2.52, -1.20)
H14: at (0.01, -2.92, -0.77)
H15: at (1.09, -1.52, -0.65)
H16: at (0.24, -1.90, 2.63)

Bonds of each atom but hydrogen, with their lengths:
C1: C2 1.21, H12 1.06
C2: C1 1.21, C3 1.43
C3: C2 1.43, N4 1.28, H13 1.08
N4: C3 1.28, O5 1.40
O5: N4 1.40, C6 1.38
C6: O5 1.38, O7 1.19, C8 1.50
O7: C6 1.19
C8: C6 1.50, C9 1.51, H14 1.09, H15 1.09
C9: C8 1.51, O10 1.20, O11 1.34
O10: C9 1.20
O11: C9 1.34, H16 0.97

Double bonds: C3=N4, C6=O7, C9=O10
Triple bond: C1#C2

C3=N4 E: C2 and O5 on opposite sides

SMILES: C#C/C=N/OC(=O)CC(=O)O

---

O1: at (1.48, 1.60, -0.87)
C2: at (0.89, 0.56, -1.14)
C3: at (1.67, -0.67, -1.57)
C4: at (2.51, -1.14, -0.41)
F5: at (3.23, -2.23, -0.75)
F6: at (1.68, -1.52, 0.62)
N7: at (-0.45, 0.39, -1.04)
C8: at (-1.25, 1.37, -0.32)
C9: at (-1.27, 1.10, 1.18)
C10: at (-2.02, -0.16, 1.56)
O11: at (-1.49, -1.34, 0.96)
H12: at (2.34, -0.39, -2.38)
H13: at (1.03, -1.49, -1.89)
H14: at (3.18, -0.37, -0.02)
H15: at (-0.79, -0.55, -1.02)
H16: at (-0.82, 2.35, -0.53)
H17: at (-2.26, 1.34, -0.73)
H18: at (-1.75, 1.94, 1.68)
H19: at (-0.24, 1.06, 1.54)
H20: at (-2.03, -0.27, 2.65)
H21: at (-3.05, -0.11, 1.22)
H22: at (-0.58, -1.46, 1.26)

Bonds of each atom but hydrogen, with their lengths:
O1: C2 1.23
C2: O1 1.23, C3 1.52, N7 1.35
C3: C2 1.52, C4 1.51, H12 1.09, H13 1.09
C4: C3 1.51, F5 1.35, F6 1.38, H14 1.09
F5: C4 1.35
F6: C4 1.38
N7: C2 1.35, C8 1.46, H15 1.00
C8: N7 1.46, C9 1.52, H16 1.09, H17 1.09
C9: C8 1.52, C10 1.51, H18 1.09, H19 1.09
C10: C9 1.51, O11 1.43, H20 1.10, H21 1.09
O11: C10 1.43, H22 0.97

Double bond: O1=C2

SMILES: O=C(CC(F)F)NCCCO

---

C1: at (2.06, -0.23, 1.09)
C2: at (0.73, -0.70, 1.67)
C3: at (0.15, 0.37, 2.61)
C4: at (0.93, -2.00, 2.44)
C5: at (-0.25, -1.00, 0.55)
O6: at (-0.48, 0.22, -0.19)
C7: at (-1.29, 0.18, -1.24)
S8: at (-2.09, -1.16, -1.76)
C9: at (-1.38, 1.52, -1.89)
B10: at (-0.94, 1.55, -3.42)
O11: at (-1.14, 0.53, -4.28)
O12: at (-0.37, 2.71, -3.86)
H13: at (2.77, -0.04, 1.90)
H14: at (2.48, -0.99, 0.43)
H15: at (1.94, 0.69, 0.52)
H16: at (-0.01, 1.31, 2.08)
H17: at (-0.80, 0.04, 3.03)
H18: at (0.84, 0.55, 3.43)
H19: at (1.34, -2.78, 1.80)
H20: at (-0.01, -2.36, 2.86)
H21: at (1.62, -1.84, 3.27)
H22: at (0.13, -1.75, -0.13)
H23: at (-1.21, -1.35, 0.94)
H24: at (-2.44, 1.82, -1.89)
H25: at (-0.82, 2.25, -1.32)
H26: at (-1.56, -0.22, -3.84)
H27: at (-0.19, 2.67, -4.80)

Bonds of each atom but hydrogen, with their lengths:
C1: C2 1.53, H13 1.09, H14 1.09, H15 1.09
C2: C1 1.53, C3 1.54, C4 1.52, C5 1.52
C3: C2 1.54, H16 1.09, H17 1.09, H18 1.09
C4: C2 1.52, H19 1.09, H20 1.09, H21 1.09
C5: C2 1.52, O6 1.45, H22 1.08, H23 1.09
O6: C5 1.45, C7 1.33
C7: O6 1.33, S8 1.64, C9 1.49
S8: C7 1.64
C9: C7 1.49, B10 1.59, H24 1.10, H25 1.08
B10: C9 1.59, O11 1.35, O12 1.37
O11: B10 1.35, H26 0.97
O12: B10 1.37, H27 0.96

Double bond: C7=S8

SMILES: CC(C)(C)COC(=S)CB(O)O

---

C1: at (0.76, -0.76, 3.50)
C2: at (0.43, -0.57, 2.09)
C3: at (0.15, -0.41, 0.93)
N4: at (-0.16, -0.24, -0.37)
C5: at (-0.02, 0.97, -0.97)
O6: at (0.37, 1.98, -0.46)
N7: at (-0.37, 1.03, -2.34)
N8: at (-0.85, 0.07, -3.19)
O9: at (-1.06, 0.45, -4.33)
O10: at (-1.02, -1.06, -2.76)
H11: at (1.57, -1.47, 3.62)
H12: at (-0.10, -1.11, 4.06)
H13: at (1.07, 0.19, 3.93)
H14: at (-0.50, -1.01, -0.93)
H15: at (-0.27, 1.93, -2.79)

Bonds of each atom but hydrogen, with their lengths:
C1: C2 1.46, H11 1.08, H12 1.08, H13 1.09
C2: C1 1.46, C3 1.20
C3: C2 1.20, N4 1.35
N4: C3 1.35, C5 1.36, H14 1.01
C5: N4 1.36, O6 1.20, N7 1.42
O6: C5 1.20
N7: C5 1.42, N8 1.37, H15 1.01
N8: N7 1.37, O9 1.22, O10 1.22
O9: N8 1.22
O10: N8 1.22

Double bonds: C5=O6, N8=O9
Triple bond: C2#C3

SMILES: CC#CNC(=O)N[N+](=O)[O-]